**Electron affinities of radicals, calculated (gas phase, 298.15 K, ±2 kJ/mol)**

{"radical": "CC(=O)N[C]1C(=O)NC1N", "anion": "CC(=O)N[C-]1C(=O)NC1N", "electron_affinity_kj_per_mol": 185}
{"radical": "[CH2]C(=O)NC1C(=O)NC1N", "anion": "[CH2-]C(=O)NC1C(=O)NC1N", "electron_affinity_kj_per_mol": 200}
{"radical": "CC(=O)[N]C1C(=O)NC1N", "anion": "CC(=O)[N-]C1C(=O)NC1N", "electron_affinity_kj_per_mol": 303}
{"radical": "CC(=O)NC1C(=O)[N]C1N", "anion": "CC(=O)NC1C(=O)[N-]C1N", "electron_affinity_kj_per_mol": 323}